**Calculated enthalpies of homolysis (gas phase, 298.15 K, some bonds left out, ±0.02 eV)**

**C1CC2NCCC3NCNCC23C1**

bond	radicals formed	enthalpy of homolysis (eV)
C-H	[CH]1CNC2CCCC23CNCNC13 + [H] (hydrogen atom)	4.389
C-H	[CH]1CCC23CNCNC2CCNC13 + [H] (hydrogen atom)	4.274
C-H	[CH]1CCC2NCCC3NCNCC123 + [H] (hydrogen atom)	4.200
C-H	[CH]1CC2NCNCC23CCCC3N1 + [H] (hydrogen atom)	4.188
C-H	[CH]1CC2NCCC3NCNCC23C1 + [H] (hydrogen atom)	4.187
N-H	C1CC2NCCC3NC[N]CC23C1 + [H] (hydrogen atom)	4.172
N-H	C1CC2[N]CCC3NCNCC23C1 + [H] (hydrogen atom)	4.148
N-H	C1CC2NCCC3[N]CNCC32C1 + [H] (hydrogen atom)	4.147
C-H	C1CC2NCC[C]3NCNCC32C1 + [H] (hydrogen atom)	4.102
C-H	[CH]1NCNC2CCNC3CCCC132 + [H] (hydrogen atom)	4.029
C-H	C1C[C]2NCCC3NCNCC23C1 + [H] (hydrogen atom)	4.014

**C1CC2NCCC3NCOCCC23C1**

bond	radicals formed	enthalpy of homolysis (eV)
C-H	[CH]1CNC2CCCC23CCOCNC13 + [H] (hydrogen atom)	4.292
C-H	[CH]1CCC2NCCC3NCOCCC123 + [H] (hydrogen atom)	4.229
C-H	[CH]1CCC23CCOCNC2CCNC13 + [H] (hydrogen atom)	4.206
C-H	[CH]1COCNC2CCNC3CCCC132 + [H] (hydrogen atom)	4.200
C-H	[CH]1CC2NCCC3NCOCCC23C1 + [H] (hydrogen atom)	4.149
N-H	C1CC2[N]CCC3NCOCCC23C1 + [H] (hydrogen atom)	4.087
N-H	C1CC2NCCC3[N]COCCC32C1 + [H] (hydrogen atom)	4.084
C-H	C1C[C]2NCCC3NCOCCC23C1 + [H] (hydrogen atom)	4.077
C-H	[CH]1CC2NCOCCC23CCCC3N1 + [H] (hydrogen atom)	4.047
C-H	[CH]1NC2CCNC3CCCC23CCO1 + [H] (hydrogen atom)	4.035
C-H	[CH]1CC23CCCC2NCCC3NCO1 + [H] (hydrogen atom)	3.990
C-H	C1CC2NCC[C]3NCOCCC32C1 + [H] (hydrogen atom)	3.951

**C1CC2NCNC2N1**

bond	radicals formed	enthalpy of homolysis (eV)
C-H	[CH]1CNC2NCNC12 + [H] (hydrogen atom)	4.295
C-H	C1C[C]2NCNC2N1 + [H] (hydrogen atom)	4.143
N-H	C1CC2NCNC2[N]1 + [H] (hydrogen atom)	4.119
C-H	C1CC2NCN[C]2N1 + [H] (hydrogen atom)	4.078
N-H	C1[N]C2NCCC2N1 + [H] (hydrogen atom)	4.074
N-H	C1CC2[N]CNC2N1 + [H] (hydrogen atom)	4.069
C-H	[CH]1NC2CCNC2N1 + [H] (hydrogen atom)	4.006
C-H	[CH]1CC2NCNC2N1 + [H] (hydrogen atom)	3.943

**C1CC2NCOC2C1**

bond	radicals formed	enthalpy of homolysis (eV)
C-H	[CH]1CCC2NCOC12 + [H] (hydrogen atom)	4.324
C-H	[CH]1CC2NCOC2C1 + [H] (hydrogen atom)	4.303
C-H	[CH]1CCC2OCNC12 + [H] (hydrogen atom)	4.300
C-H	C1C[C]2OCNC2C1 + [H] (hydrogen atom)	4.219
C-H	C1C[C]2NCOC2C1 + [H] (hydrogen atom)	4.208
C-H	[CH]1NC2CCCC2O1 + [H] (hydrogen atom)	4.118
N-H	C1CC2[N]COC2C1 + [H] (hydrogen atom)	4.070

**C1CC2NCOC2CO1**

bond	radicals formed	enthalpy of homolysis (eV)
C-H	[CH]1COCC2OCNC12 + [H] (hydrogen atom)	4.311
C-H	[CH]1CC2NCOC2CO1 + [H] (hydrogen atom)	4.171
C-H	[CH]1OCCC2NCOC12 + [H] (hydrogen atom)	4.111
C-H	C1C[C]2NCOC2CO1 + [H] (hydrogen atom)	4.098
C-H	C1CC2NCO[C]2CO1 + [H] (hydrogen atom)	4.064
C-H	[CH]1NC2CCOCC2O1 + [H] (hydrogen atom)	4.063
N-H	C1CC2[N]COC2CO1 + [H] (hydrogen atom)	4.027

**C1CC2NCOC2N1**

bond	radicals formed	enthalpy of homolysis (eV)
C-H	[CH]1CNC2OCNC12 + [H] (hydrogen atom)	4.322
C-H	C1C[C]2NCOC2N1 + [H] (hydrogen atom)	4.285
N-H	C1CC2NCOC2[N]1 + [H] (hydrogen atom)	4.237
C-H	C1CC2NCO[C]2N1 + [H] (hydrogen atom)	4.181
C-H	[CH]1NC2CCNC2O1 + [H] (hydrogen atom)	4.128
N-H	C1CC2[N]COC2N1 + [H] (hydrogen atom)	4.035
C-H	[CH]1CC2NCOC2N1 + [H] (hydrogen atom)	3.938

**C1CC2NCOCC2CN1**

bond	radicals formed	enthalpy of homolysis (eV)
C-H	[CH]1CNCC2COCNC12 + [H] (hydrogen atom)	4.353
C-H	C1CC2NCOC[C]2CN1 + [H] (hydrogen atom)	4.302
N-H	C1CC2[N]COCC2CN1 + [H] (hydrogen atom)	4.257
C-H	[CH]1NC2CCNCC2CO1 + [H] (hydrogen atom)	4.175
C-H	[CH]1OCNC2CCNCC12 + [H] (hydrogen atom)	4.161
N-H	C1CC2NCOCC2C[N]1 + [H] (hydrogen atom)	4.120
C-H	C1C[C]2NCOCC2CN1 + [H] (hydrogen atom)	4.115
C-H	[CH]1NCCC2NCOCC12 + [H] (hydrogen atom)	3.953
C-H	[CH]1CC2NCOCC2CN1 + [H] (hydrogen atom)	3.951

**C1CC2NCSC2S1**

bond	radicals formed	enthalpy of homolysis (eV)
C-H	[CH]1CSC2SCNC12 + [H] (hydrogen atom)	4.250
C-H	C1C[C]2NCSC2S1 + [H] (hydrogen atom)	4.054
N-H	C1CC2[N]CSC2S1 + [H] (hydrogen atom)	4.047
C-H	[CH]1NC2CCSC2S1 + [H] (hydrogen atom)	3.954
C-H	[CH]1CC2NCSC2S1 + [H] (hydrogen atom)	3.923
C-H	C1CC2NCS[C]2S1 + [H] (hydrogen atom)	3.872